Effects of one substituent, computed (isolated molecules, 298.15 K, machine-learned potential, ±0.5 kcal/mol)

Bond dissociation enthalpy:

substituent	molecule	product	bond dissociation enthalpy (kcal/mol)
isopropenyl	C=C(C)C(N)(O)CC#N	C=C(C)[C](N)CC#N + [OH]	82.0
4-nitrophenyl	N#CCC(N)(O)c1ccc([N+](=O)[O-])cc1	N#CC[C](N)c1ccc([N+](=O)[O-])cc1 + [OH]	83.0
H	N#CCC(N)O	N#CC[CH]N + [OH]	94.4
methyl	CC(N)(O)CC#N	C[C](N)CC#N + [OH]	95.3
bromo	N#CCC(N)(O)Br	N#CC[C](N)Br + [OH]	95.7
2-oxopropyl	CC(=O)CC(N)(O)CC#N	CC(=O)C[C](N)CC#N + [OH]	96.3
acetamido	CC(=O)NC(N)(O)CC#N	CC(=O)N[C](N)CC#N + [OH]	99.2

substituent	molecule	product	bond dissociation enthalpy (kcal/mol)
methylthio	COc1cccc(C(=O)NCSC)c1	COc1cccc(C([NH])=O)c1 + [CH2]SC	88.0
dimethylamino	COc1cccc(C(=O)NCN(C)C)c1	COc1cccc(C([NH])=O)c1 + [CH2]N(C)C	89.1
mercapto	COc1cccc(C(=O)NCS)c1	COc1cccc(C([NH])=O)c1 + [CH2]S	89.3
methoxycarbonyl	COC(=O)CNC(=O)c1cccc(OC)c1	[CH2]C(=O)OC + COc1cccc(C([NH])=O)c1	91.2
cyclopropyl	COc1cccc(C(=O)NCC2CC2)c1	COc1cccc(C([NH])=O)c1 + [CH2]C1CC1	92.1
acetamido	COc1cccc(C(=O)NCNC(C)=O)c1	COc1cccc(C([NH])=O)c1 + [CH2]NC(C)=O	92.9
carbamoyl	COc1cccc(C(=O)NCC(N)=O)c1	COc1cccc(C([NH])=O)c1 + [CH2]C(N)=O	93.0
methyl	CCNC(=O)c1cccc(OC)c1	[CH2]C + COc1cccc(C([NH])=O)c1	94.3
ethyl	CCCNC(=O)c1cccc(OC)c1	[CH2]CC + COc1cccc(C([NH])=O)c1	94.8
nitro	COc1cccc(C(=O)NC[N+](=O)[O-])c1	COc1cccc(C([NH])=O)c1 + [CH2][N+](=O)[O-]	95.7
aminomethyl	COc1cccc(C(=O)NCCN)c1	COc1cccc(C([NH])=O)c1 + [CH2]CN	96.7
fluoro	COc1cccc(C(=O)NCF)c1	COc1cccc(C([NH])=O)c1 + [CH2]F	99.3

Deprotonation enthalpy:

substituent	molecule	product	deprotonation enthalpy (kcal/mol)
nitro	N#CN1CCC([N+](=O)[O-])CC1=O	N#CN1CC[C-]([N+](=O)[O-])CC1=O	337.7
formyl	N#CN1CCC(C=O)CC1=O	N#CN1CC[C-](C=O)CC1=O	343.1
acetyl	CC(=O)C1CCN(C#N)C(=O)C1	CC(=O)[C-]1CCN(C#N)C(=O)C1	347.9
carboxy	N#CN1CCC(C(=O)O)CC1=O	N#CN1CC[C-](C(=O)O)CC1=O	348.1
methylsulfonyl	CS(=O)(=O)C1CCN(C#N)C(=O)C1	CS(=O)(=O)[C-]1CCN(C#N)C(=O)C1	349.4
methoxycarbonyl	COC(=O)C1CCN(C#N)C(=O)C1	COC(=O)[C-]1CCN(C#N)C(=O)C1	351.5
cyano	N#CC1CCN(C#N)C(=O)C1	N#C[C-]1CCN(C#N)C(=O)C1	352.2
carbamoyl	N#CN1CCC(C(N)=O)CC1=O	N#CN1CC[C-](C(N)=O)CC1=O	355.2